**Calculated electron affinities of radicals (isolated molecules, 298.15 K, from a machine-learned potential, ±0.03 eV)**

{"radical": "[CH2]C(=O)CNc1cccc(C2CC2)c1", "anion": "[CH2-]C(=O)CNc1cccc(C2CC2)c1", "electron_affinity_ev": 2.309}
{"radical": "CC(=O)[CH]Nc1cccc(C2CC2)c1", "anion": "CC(=O)[CH-]Nc1cccc(C2CC2)c1", "electron_affinity_ev": 1.494}
{"radical": "CC(=O)C[N]c1cccc(C2CC2)c1", "anion": "CC(=O)C[N-]c1cccc(C2CC2)c1", "electron_affinity_ev": 2.022}